Deprotonation enthalpies (computed, gas phase, 298.15 K, ±0.6 kcal/mol):

CC(=O)OC(CCC=O)CC(N)=O

{"ion_formed": "CC(=O)OC(C[CH-]C=O)CC(N)=O", "atom": "C", "deprotonation_enthalpy_kcal_per_mol": 353.5}
{"ion_formed": "CC(=O)OC(CCC=O)CC([NH-])=O", "atom": "N", "deprotonation_enthalpy_kcal_per_mol": 353.5}
{"ion_formed": "[CH2-]C(=O)OC(CCC=O)CC(N)=O", "atom": "C", "deprotonation_enthalpy_kcal_per_mol": 353.9}
{"ion_formed": "CC(=O)OC([CH-]C(N)=O)CCC=O", "atom": "C", "deprotonation_enthalpy_kcal_per_mol": 357.9}

CC(=O)OC(CCN(C)C)Cc1ccccc1

{"ion_formed": "[CH2-]C(=O)OC(CCN(C)C)Cc1ccccc1", "atom": "C", "deprotonation_enthalpy_kcal_per_mol": 367.7}